# Effects of one substituent (computed, gas phase, 298.15 K, ±0.02 eV)

## Addition of bromine to the C=C bond with BrBr

substituent	molecule	product	reaction enthalpy (eV)
aminomethyl	C=C(CN)C1CC1	NCC(Br)(CBr)C1CC1	-1.301
ethyl	C=C(CC)C1CC1	CCC(Br)(CBr)C1CC1	-1.294
methoxymethyl	C=C(COC)C1CC1	COCC(Br)(CBr)C1CC1	-1.289
isopropyl	C=C(C(C)C)C1CC1	CC(C)C(Br)(CBr)C1CC1	-1.285
benzyl	C=C(Cc1ccccc1)C1CC1	BrCC(Br)(Cc1ccccc1)C1CC1	-1.280
methyl	isopropenylcyclopropane, C=C(C)C1CC1	CC(Br)(CBr)C1CC1	-1.269
cyclobutyl	C=C(C1CCC1)C1CC1	BrCC(Br)(C1CCC1)C1CC1	-1.260
amino	C=C(N)C1CC1	NC(Br)(CBr)C1CC1	-1.239
cyclopropyl	C=C(C1CC1)C1CC1	BrCC(Br)(C1CC1)C1CC1	-1.237
2-oxopropyl	C=C(CC(C)=O)C1CC1	CC(=O)CC(Br)(CBr)C1CC1	-1.232
carboxymethyl	C=C(CC(=O)O)C1CC1	O=C(O)CC(Br)(CBr)C1CC1	-1.230
chloromethyl	C=C(CCl)C1CC1	ClCC(Br)(CBr)C1CC1	-1.228
fluoromethyl	C=C(CF)C1CC1	FCC(Br)(CBr)C1CC1	-1.222
silyl	C=C([SiH3])C1CC1	[SiH3]C(Br)(CBr)C1CC1	-1.205
cyanomethyl	C=C(CC#N)C1CC1	N#CCC(Br)(CBr)C1CC1	-1.200
methoxy	C=C(OC)C1CC1	COC(Br)(CBr)C1CC1	-1.199
fluoro	C=C(F)C1CC1	FC(Br)(CBr)C1CC1	-1.169
4-aminophenyl	C=C(c1ccc(N)cc1)C1CC1	Nc1ccc(C(Br)(CBr)C2CC2)cc1	-1.145
phenyl	C=C(c1ccccc1)C1CC1	BrCC(Br)(c1ccccc1)C1CC1	-1.137
4-fluorophenyl	C=C(c1ccc(F)cc1)C1CC1	Fc1ccc(C(Br)(CBr)C2CC2)cc1	-1.119
methylsulfinyl	C=C(C1CC1)S(C)=O	CS(=O)C(Br)(CBr)C1CC1	-1.118
carbamoyl	C=C(C(N)=O)C1CC1	NC(=O)C(Br)(CBr)C1CC1	-1.117
phenoxy	C=C(Oc1ccccc1)C1CC1	BrCC(Br)(Oc1ccccc1)C1CC1	-1.116
4-methylphenyl	C=C(c1ccc(C)cc1)C1CC1	Cc1ccc(C(Br)(CBr)C2CC2)cc1	-1.115
4-chlorophenyl	C=C(c1ccc(Cl)cc1)C1CC1	Clc1ccc(C(Br)(CBr)C2CC2)cc1	-1.113
acetyl	C=C(C(C)=O)C1CC1	CC(=O)C(Br)(CBr)C1CC1	-1.111
propynyl	C=C(C#CC)C1CC1	CC#CC(Br)(CBr)C1CC1	-1.107
4-pyridyl	C=C(c1ccncc1)C1CC1	BrCC(Br)(c1ccncc1)C1CC1	-1.105
4-(trifluoromethyl)phenyl	C=C(c1ccc(C(F)(F)F)cc1)C1CC1	FC(F)(F)c1ccc(C(Br)(CBr)C2CC2)cc1	-1.098
acetamido	C=C(NC(C)=O)C1CC1	CC(=O)NC(Br)(CBr)C1CC1	-1.083
2-furyl	C=C(c1ccco1)C1CC1	BrCC(Br)(c1ccco1)C1CC1	-1.076
trifluoromethoxy	C=C(OC(F)(F)F)C1CC1	FC(F)(F)OC(Br)(CBr)C1CC1	-1.063
bromo	C=C(Br)C1CC1	BrCC(Br)(Br)C1CC1	-1.063
ethynyl	C#CC(=C)C1CC1	C#CC(Br)(CBr)C1CC1	-1.059
methoxycarbonyl	C=C(C(=O)OC)C1CC1	COC(=O)C(Br)(CBr)C1CC1	-1.053
trifluoromethyl	C=C(C1CC1)C(F)(F)F	FC(F)(F)C(Br)(CBr)C1CC1	-1.012
formyl	C=C(C=O)C1CC1	O=CC(Br)(CBr)C1CC1	-1.000
2-thienyl	C=C(c1cccs1)C1CC1	BrCC(Br)(c1cccs1)C1CC1	-0.993
nitro	C=C(C1CC1)[N+](=O)[O-]	O=[N+]([O-])C(Br)(CBr)C1CC1	-0.989
cyano	C=C(C#N)C1CC1	N#CC(Br)(CBr)C1CC1	-0.972

## Bond dissociation enthalpy

substituent	molecule	product	bond dissociation enthalpy (eV)
formyl	NCNC(=O)NCC=O	NCNC(=O)N[CH]C=O + [H]	3.365
acetyl	CC(=O)CNC(=O)NCN	CC(=O)[CH]NC(=O)NCN + [H]	3.410
vinyl	C=CCNC(=O)NCN	C=C[CH]NC(=O)NCN + [H]	3.423
ethynyl	C#CCNC(=O)NCN	C#C[CH]NC(=O)NCN + [H]	3.551
phenyl	NCNC(=O)NCc1ccccc1	NCNC(=O)N[CH]c1ccccc1 + [H]	3.554
carboxy	NCNC(=O)NCC(=O)O	NCNC(=O)N[CH]C(=O)O + [H]	3.576
methoxycarbonyl	COC(=O)CNC(=O)NCN	COC(=O)[CH]NC(=O)NCN + [H]	3.614
cyano	N#CCNC(=O)NCN	N#C[CH]NC(=O)NCN + [H]	3.646
carbamoyl	NCNC(=O)NCC(N)=O	NCNC(=O)N[CH]C(N)=O + [H]	3.673
nitro	NCNC(=O)NC[N+](=O)[O-]	NCNC(=O)N[CH][N+](=O)[O-] + [H]	3.835
mercapto	NCNC(=O)NCS	NCNC(=O)N[CH]S + [H]	3.998
methylthio	CSCNC(=O)NCN	CS[CH]NC(=O)NCN + [H]	4.007
dimethylamino	CN(C)CNC(=O)NCN	CN(C)[CH]NC(=O)NCN + [H]	4.029
cyclopropyl	NCNC(=O)NCC1CC1	NCNC(=O)N[CH]C1CC1 + [H]	4.034
methylsulfonyl	CS(=O)(=O)CNC(=O)NCN	CS(=O)(=O)[CH]NC(=O)NCN + [H]	4.055
aminomethyl	NCCNC(=O)NCN	NC[CH]NC(=O)NCN + [H]	4.061
methyl	CCNC(=O)NCN	C[CH]NC(=O)NCN + [H]	4.062
hydroxymethyl	NCNC(=O)NCCO	NCNC(=O)N[CH]CO + [H]	4.069
isopropyl	CC(C)CNC(=O)NCN	CC(C)[CH]NC(=O)NCN + [H]	4.071
ethyl	CCCNC(=O)NCN	CC[CH]NC(=O)NCN + [H]	4.073
H	CNC(=O)NCN	[CH2]NC(=O)NCN + [H]	4.076
trifluoromethyl	NCNC(=O)NCC(F)(F)F	NCNC(=O)N[CH]C(F)(F)F + [H]	4.086
hydroxy	NCNC(=O)NCO	NCNC(=O)N[CH]O + [H]	4.092
amino	NCNC(=O)NCN	N[CH]NC(=O)NCN + [H]	4.109
chloro	NCNC(=O)NCCl	NCNC(=O)N[CH]Cl + [H]	4.118
tert-butyl	CC(C)(C)CNC(=O)NCN	CC(C)(C)[CH]NC(=O)NCN + [H]	4.121
benzyl	NCNC(=O)NCCc1ccccc1	NCNC(=O)N[CH]Cc1ccccc1 + [H]	4.141
bromo	NCNC(=O)NCBr	NCNC(=O)N[CH]Br + [H]	4.189
acetamido	CC(=O)NCNC(=O)NCN	CC(=O)N[CH]NC(=O)NCN + [H]	4.200
methoxy	COCNC(=O)NCN	CO[CH]NC(=O)NCN + [H]	4.213
acetoxy	CC(=O)OCNC(=O)NCN	CC(=O)O[CH]NC(=O)NCN + [H]	4.228
fluoro	NCNC(=O)NCF	NCNC(=O)N[CH]F + [H]	4.269

## Proton affinity

substituent	molecule	product	proton affinity (eV)
fluoro	C=CCC(N)CF	C=CCC([NH3+])CF	9.524
chloro	C=CCC(N)CCl	C=CCC([NH3+])CCl	9.544
bromo	C=CCC(N)CBr	C=CCC([NH3+])CBr	9.561
mercapto	C=CCC(N)CS	C=CCC([NH3+])CS	9.639
silyl	C=CCC(N)C[SiH3]	C=CCC([NH3+])C[SiH3]	9.706
H	C=CCC(C)N	C=CCC(C)[NH3+]	9.711
ethyl	C=CCC(N)CCC	C=CCC([NH3+])CCC	9.783
methylthio	C=CCC(N)CSC	C=CCC([NH3+])CSC	9.838
formyl	C=CCC(N)CC=O	C=CCC([NH3+])CC=O	9.849
phenyl	C=CCC(N)Cc1ccccc1	C=CCC([NH3+])Cc1ccccc1	9.867
cyclopropyl	C=CCC(N)CC1CC1	C=CCC([NH3+])CC1CC1	9.896
acetoxy	C=CCC(N)COC(C)=O	C=CCC([NH3+])COC(C)=O	9.968
methoxycarbonyl	C=CCC(N)CC(=O)OC	C=CCC([NH3+])CC(=O)OC	9.996
carbamoyl	C=CCC(N)CC(N)=O	C=CCC([NH3+])CC(N)=O	10.101